Electron affinities of radicals, calculated (gas phase, 298.15 K, ±2 kJ/mol)

{"radical": "C=C[C](C1CC1)S(C)=O", "anion": "C=C[C-](C1CC1)S(C)=O", "electron_affinity_kj_per_mol": 161.9}
{"radical": "[CH2]S(=O)C(C=C)C1CC1", "anion": "C=CC(C1CC1)S([CH2-])=O", "electron_affinity_kj_per_mol": 177.7}
{"radical": "CCNC1(C#N)CC1[S]", "anion": "CCNC1(C#N)CC1[S-]", "electron_affinity_kj_per_mol": 267.2}